**Computed conformers (isolated molecules, atoms numbered as in the SMILES, hydrogens last, ±0.1 kcal/mol)**

C#Cc1ccc(/C=N/[C@@]2(Cl)COCO[C@H]2CN)nc1

| conformer | shape | ΔE (kcal/mol) |
| --- | --- | --- |
| 1 | C5-C6-C7-N8 0°; C7-N8-C9-Cl10 3°; O14-C15-C16-N17 -52°; C15-C16-N17-H31 -68°; N8 on C9 equatorial; Cl10 on C9 axial; C16 on C15 axial | 0.00 |
| 2 | C5-C6-C7-N8 4°; C7-N8-C9-Cl10 1°; O14-C15-C16-N17 -152°; C15-C16-N17-H31 165°; N8 on C9 equatorial; Cl10 on C9 axial; C16 on C15 axial | 0.85 |
| 3 | C5-C6-C7-N8 3°; C7-N8-C9-Cl10 -2°; O14-C15-C16-N17 43°; C15-C16-N17-H31 -59°; hydrogen bond N17-H···N8 2.30 Å | 1.39 |
| 4 | C5-C6-C7-N8 0°; C7-N8-C9-Cl10 0°; O14-C15-C16-N17 -35°; C15-C16-N17-H31 -152°; N8 on C9 equatorial; Cl10 on C9 axial; C16 on C15 axial | 1.74 |
| 5 | C5-C6-C7-N8 -180°; C7-N8-C9-Cl10 -141°; O14-C15-C16-N17 173°; C15-C16-N17-H31 -66°; N8 on C9 axial; Cl10 on C9 equatorial; C16 on C15 equatorial | 4.58 |

C#CC/C=C/C=C/C=C/c1ccc(Cl)cc1

| conformer | shape | ΔE (kcal/mol) |
| --- | --- | --- |
| 1 | C2-C3-C4-C5 0°; C4-C5-C6-C7 180°; C6-C7-C8-C9 180°; C8-C9-C10-C11 -6° | 0.00 |
| 2 | C2-C3-C4-C5 -125°; C4-C5-C6-C7 179°; C6-C7-C8-C9 179°; C8-C9-C10-C11 -2° | 0.63 |
| 3 | C2-C3-C4-C5 0°; C4-C5-C6-C7 29°; C6-C7-C8-C9 180°; C8-C9-C10-C11 173° | 3.18 |
| 4 | C2-C3-C4-C5 0°; C4-C5-C6-C7 -180°; C6-C7-C8-C9 27°; C8-C9-C10-C11 13° | 3.30 |

C#CC/C=C/C=C\C=C/c1ccc(Cl)cc1

| conformer | shape | ΔE (kcal/mol) |
| --- | --- | --- |
| 1 | C2-C3-C4-C5 -1°; C4-C5-C6-C7 178°; C6-C7-C8-C9 173°; C8-C9-C10-C11 144° | 0.00 |
| 2 | C2-C3-C4-C5 124°; C4-C5-C6-C7 -179°; C6-C7-C8-C9 -172°; C8-C9-C10-C11 38° | 0.79 |
| 3 | C2-C3-C4-C5 123°; C4-C5-C6-C7 179°; C6-C7-C8-C9 172°; C8-C9-C10-C11 144° | 0.80 |
| 4 | C2-C3-C4-C5 5°; C4-C5-C6-C7 -169°; C6-C7-C8-C9 49°; C8-C9-C10-C11 38° | 2.19 |
| 5 | C2-C3-C4-C5 -114°; C4-C5-C6-C7 -167°; C6-C7-C8-C9 48°; C8-C9-C10-C11 37° | 2.20 |

O=C1C=C(Oc2ccccc2)C(=O)O1

| conformer | shape | ΔE (kcal/mol) |
| --- | --- | --- |
| 1 | C3-C4-O5-C6 0°; C4-O5-C6-C7 91° | 0.00 |
| 2 | C3-C4-O5-C6 146°; C4-O5-C6-C7 -45° | 2.08 |